Geometry and vibrations (calculated, isolated molecules, Å, at the energy minimum)

**ClC/C=C/C=C/C=C\Cc1ccccc1, C14H15Cl**

Vibrational wavenumbers, cm⁻¹: 10, 20, 34, 56, 78, 98, 133, 169, 210, 234, 272, 297, 327, 386, 410, 440, 475, 480, 516, 586, 628, 634, 709, 718, 754, 757, 830, 846, 859, 887, 920, 924, 935, 952, 988, 992, 1003, 1006, 1019, 1022, 1050, 1095, 1101, 1137, 1156, 1172, 1189, 1200, 1216, 1224, 1251, 1277, 1288, 1307, 1326, 1335, 1338, 1349, 1365, 1444, 1485, 1491, 1492, 1532, 1632, 1634, 1653, 1686, 1695, 3046, 3090, 3094, 3140, 3146, 3148, 3151, 3161, 3168, 3168, 3169, 3171, 3186, 3195, 3208
Zero-point energy: 652 kJ/mol
Entropy at 298.15 K (vibrations below 60 cm^-1 counted as 60): 521.5 J/(mol K)
Rotational constants (GHz): 1.096, 0.140, 0.128

30
C14H15Cl
Cl 1.1909 -6.3355 2.0243
C 0.0242 -5.1872 2.7741
C -0.6881 -4.4068 1.7331
C -0.5758 -3.0751 1.6176
C -1.2666 -2.2895 0.6197
C -1.1353 -0.9524 0.5103
C -1.8158 -0.1691 -0.4994
C -1.6991 1.1565 -0.6890
C -0.8310 2.0988 0.0895
C 0.3150 2.6203 -0.7483
C 1.2464 1.7324 -1.2895
C 2.3061 2.1981 -2.0566
C 2.4454 3.5616 -2.3022
C 1.5201 4.4521 -1.7732
C 0.4620 3.9816 -1.0000
H -0.6504 -5.8039 3.3610
H 0.5981 -4.5437 3.4337
H -1.3146 -4.9620 1.0446
H 0.0690 -2.5379 2.3066
H -1.9125 -2.8201 -0.0724
H -0.4804 -0.4435 1.2083
H -2.4698 -0.7216 -1.1649
H -2.2534 1.6028 -1.5065
H -0.4371 1.6135 0.9821
H -1.4305 2.9457 0.4288
H 1.1325 0.6699 -1.1131
H 3.0213 1.4988 -2.4666
H 3.2672 3.9244 -2.9027
H 1.6183 5.5121 -1.9613
H -0.2557 4.6795 -0.5881

**ClC/C=C/C=C\C=C\Cc1ccccc1, C14H15Cl**

Vibrational wavenumbers, cm⁻¹: 21, 23, 33, 43, 87, 94, 152, 173, 180, 220, 268, 284, 335, 373, 410, 430, 474, 496, 504, 629, 645, 655, 712, 713, 758, 770, 822, 827, 860, 860, 918, 931, 954, 962, 988, 994, 1004, 1006, 1015, 1022, 1050, 1054, 1099, 1106, 1159, 1172, 1198, 1199, 1201, 1232, 1247, 1276, 1290, 1320, 1324, 1334, 1356, 1362, 1373, 1452, 1482, 1488, 1491, 1534, 1626, 1633, 1655, 1692, 1696, 3022, 3056, 3088, 3136, 3148, 3149, 3159, 3166, 3170, 3171, 3172, 3184, 3186, 3196, 3207
Zero-point energy: 652 kJ/mol
Entropy at 298.15 K (vibrations below 60 cm^-1 counted as 60): 520.0 J/(mol K)
Rotational constants (GHz): 0.666, 0.226, 0.183

30
C14H15Cl
Cl 2.7204 4.3381 2.4892
C 3.0609 2.9473 1.3970
C 2.3698 3.1150 0.0953
C 1.4273 2.2671 -0.3427
C 0.7646 2.4129 -1.6229
C -0.1636 1.5729 -2.1288
C -0.6566 0.3681 -1.4914
C -1.5879 -0.4170 -2.0514
C -2.1411 -1.6803 -1.4519
C -1.5427 -2.0421 -0.1219
C -0.3910 -2.8247 -0.0502
C 0.1911 -3.1228 1.1771
C -0.3735 -2.6388 2.3524
C -1.5209 -1.8554 2.2921
C -2.0990 -1.5601 1.0620
H 2.7277 2.0535 1.9153
H 4.1416 2.9253 1.2886
H 2.6591 3.9679 -0.5081
H 1.1482 1.4333 0.2911
H 1.0508 3.2764 -2.2116
H -0.5845 1.8055 -3.1003
H -0.2532 0.0912 -0.5258
H -1.9926 -0.1365 -3.0193
H -1.9866 -2.4985 -2.1606
H -3.2247 -1.5735 -1.3513
H 0.0542 -3.1981 -0.9637
H 1.0835 -3.7316 1.2156
H 0.0757 -2.8717 3.3074
H -1.9671 -1.4768 3.2009
H -2.9899 -0.9465 1.0181

**Cc1ccc(/C=[N+](/C)[O-])cc1, C9H11NO**

Vibrational wavenumbers, cm⁻¹: 19, 67, 77, 151, 158, 200, 297, 333, 352, 379, 415, 498, 513, 600, 621, 651, 723, 780, 791, 838, 860, 877, 967, 976, 1001, 1014, 1038, 1063, 1105, 1136, 1148, 1201, 1214, 1243, 1256, 1330, 1348, 1417, 1436, 1439, 1464, 1477, 1496, 1499, 1512, 1546, 1606, 1639, 1658, 3038, 3072, 3105, 3128, 3166, 3168, 3173, 3174, 3184, 3218, 3247
Zero-point energy: 479 kJ/mol
Entropy at 298.15 K (vibrations below 60 cm^-1 counted as 60): 425.6 J/(mol K)
Rotational constants (GHz): 3.619, 0.546, 0.477

22
C9H11NO
C 0.5838 -0.0171 -3.8771
C 0.4371 -0.0032 -2.3827
C 1.4422 0.5229 -1.5689
C 1.2911 0.5645 -0.1936
C 0.1264 0.0804 0.4219
C 0.0667 0.1733 1.8639
N -0.9274 -0.2141 2.6278
C -0.8343 -0.0471 4.0823
O -2.0146 -0.7428 2.2266
C -0.8833 -0.4560 -0.3906
C -0.7152 -0.4916 -1.7691
H 0.1508 0.8831 -4.3152
H 1.6321 -0.0553 -4.1679
H 0.0744 -0.8741 -4.3138
H 2.3514 0.8999 -2.0190
H 2.0841 0.9740 0.4196
H 0.9061 0.6010 2.3890
H -0.9326 -1.0316 4.5289
H -1.6696 0.5734 4.3913
H 0.1111 0.4102 4.3569
H -1.7785 -0.8370 0.0716
H -1.5018 -0.9130 -2.3819

**CS[C@H]1S[C@]2(O)C[C@H](C(=O)Oc3ccncn3)[C@@H]2c2cnncc21, C15H14N4O3S2**

Vibrational wavenumbers, cm⁻¹: 16, 31, 41, 52, 65, 76, 87, 97, 127, 144, 164, 171, 204, 216, 234, 257, 264, 296, 306, 313, 381, 386, 395, 424, 455, 472, 521, 529, 538, 554, 570, 596, 626, 657, 670, 683, 711, 723, 738, 767, 776, 786, 806, 830, 840, 870, 881, 906, 929, 956, 967, 976, 981, 983, 994, 1008, 1014, 1020, 1026, 1046, 1088, 1091, 1123, 1159, 1166, 1181, 1185, 1193, 1213, 1221, 1225, 1227, 1251, 1264, 1278, 1286, 1322, 1329, 1331, 1354, 1374, 1388, 1403, 1420, 1471, 1475, 1479, 1491, 1502, 1607, 1611, 1619, 1629, 1830, 3046, 3064, 3066, 3090, 3107, 3141, 3153, 3158, 3171, 3181, 3190, 3200, 3222, 3670
Zero-point energy: 738 kJ/mol
Entropy at 298.15 K (vibrations below 60 cm^-1 counted as 60): 630.8 J/(mol K)
Rotational constants (GHz): 0.393, 0.154, 0.132

38
C15H14N4O3S2
C -1.2109 1.7084 4.6234
S 0.2570 1.6356 3.5843
C -0.2896 0.3699 2.3849
S -1.7444 0.8046 1.4067
C -1.0285 2.1869 0.4695
O -1.0192 3.3913 1.1680
C -1.7101 2.2919 -0.9030
C -0.5402 1.5256 -1.5445
C -0.8424 0.0885 -1.8650
O -1.8954 -0.4665 -1.7724
O 0.3048 -0.5247 -2.2924
C 0.1973 -1.8550 -2.6483
C 0.7652 -2.8108 -1.8229
C 0.6623 -4.1164 -2.2736
N 0.0581 -4.4376 -3.4223
C -0.4347 -3.4188 -4.1197
N -0.3936 -2.1239 -3.7924
C 0.2924 1.7741 -0.2333
C 1.1642 0.7041 0.3372
C 2.3313 0.3022 -0.3300
N 3.1399 -0.6650 0.0740
N 2.8534 -1.3228 1.2060
C 1.7848 -0.9643 1.8999
C 0.8899 0.0435 1.5173
H -1.0291 2.4802 5.3671
H -1.3673 0.7560 5.1248
H -2.0812 1.9698 4.0260
H -0.5810 -0.5147 2.9532
H -0.5478 3.2426 2.0006
H -2.6909 1.8356 -1.0050
H -1.7367 3.3343 -1.2111
H -0.0942 1.9723 -2.4302
H 1.2622 -2.5480 -0.9014
H 1.0754 -4.9343 -1.6989
H -0.9194 -3.6586 -5.0558
H 0.8765 2.6844 -0.3788
H 2.6204 0.7805 -1.2570
H 1.6215 -1.5206 2.8151

**O=C(O)CNC(F)F, C3H5F2NO2**

Vibrational wavenumbers, cm⁻¹: 42, 65, 118, 185, 248, 444, 482, 522, 544, 631, 652, 676, 772, 923, 1011, 1021, 1039, 1160, 1192, 1240, 1267, 1327, 1373, 1421, 1450, 1501, 1524, 1823, 3035, 3112, 3144, 3564, 3775
Zero-point energy: 247 kJ/mol
Entropy at 298.15 K (vibrations below 60 cm^-1 counted as 60): 375.2 J/(mol K)
Rotational constants (GHz): 4.711, 0.986, 0.940

13
C3H5F2NO2
O -1.1785 0.6428 1.8377
C -1.2304 0.8908 0.6621
O -2.1776 1.6606 0.1068
C -0.2755 0.3604 -0.3701
N 0.8797 -0.1998 0.3022
C 1.5946 -1.1638 -0.4072
F 2.1134 -0.6161 -1.5319
F 0.8148 -2.2075 -0.8545
H -2.7704 1.9291 0.8198
H 0.0137 1.1687 -1.0382
H -0.8259 -0.3771 -0.9622
H 0.6509 -0.4986 1.2402
H 2.3913 -1.5894 0.1955

**Oc1cccc(COC(F)(F)F)c1, C8H7F3O2**

Vibrational wavenumbers, cm⁻¹: 6, 23, 81, 117, 196, 222, 235, 295, 349, 419, 436, 446, 476, 535, 555, 586, 626, 633, 691, 701, 773, 798, 866, 898, 904, 980, 990, 1017, 1032, 1077, 1108, 1177, 1191, 1200, 1203, 1267, 1276, 1310, 1320, 1348, 1358, 1439, 1497, 1520, 1547, 1656, 1664, 3057, 3115, 3179, 3185, 3200, 3215, 3844
Zero-point energy: 376 kJ/mol
Entropy at 298.15 K (vibrations below 60 cm^-1 counted as 60): 443.2 J/(mol K)
Rotational constants (GHz): 1.776, 0.367, 0.324

20
C8H7F3O2
O 3.0205 -0.9583 -1.4551
C 1.7941 -0.3673 -1.4106
C 1.4230 0.4091 -2.5049
C 0.1878 1.0372 -2.5031
C -0.6759 0.9023 -1.4193
C -0.3022 0.1197 -0.3340
C -1.2549 -0.0677 0.8068
O -0.4955 -0.0777 2.0307
C -1.2198 -0.2551 3.1398
F -1.8913 -1.4140 3.1390
F -0.4016 -0.2530 4.1759
F -2.1297 0.7094 3.3196
C 0.9356 -0.5201 -0.3299
H 3.1636 -1.4466 -0.6418
H 2.1096 0.5135 -3.3319
H -0.1002 1.6484 -3.3463
H -1.6310 1.4091 -1.4177
H -1.9777 0.7456 0.8376
H -1.7862 -1.0162 0.7226
H 1.2317 -1.1181 0.5225